## Reaction enthalpies from bond strengths (computed, gas phase, 298.15 K, bond dissociation enthalpies in kcal/mol, machine-learned potential, ±0.6 kcal/mol)

CC(C)(C)C1CN(CO)CCO1 + N -> CC(C)(C)C1CN(N)CCO1 + CO
Broken: N-C in CC(C)(C)C1CN(CO)CCO1 81.9, N-H in N 107.2
Formed: N-N in CC(C)(C)C1CN(N)CCO1 63.7, C-H in CO 96.0
ΔH = 189.1 - 159.7 = 29.4 kcal/mol